# Effects of one substituent, calculated (isolated molecules, 298.15 K, from a machine-learned potential, ±2 kJ/mol)

## Bond dissociation enthalpy

substituent	molecule	product	bond dissociation enthalpy (kJ/mol)
hydroxy	NCc1ccc(O)[nH]1	NCC1=CC=C(O)[N]1 + [H]	331
methylthio	CSc1ccc(CN)[nH]1	CSC1=CC=C(CN)[N]1 + [H]	362
nitro	NCc1ccc([N+](=O)[O-])[nH]1	NCC1=CC=C([N+](=O)[O-])[N]1 + [H]	410
dimethylamino	CN(C)c1ccc(CN)[nH]1	CN(C)C1=CC=C(CN)[N]1 + [H]	317
carbamoyl	NCc1ccc(C(N)=O)[nH]1	NCC1=CC=C(C(N)=O)[N]1 + [H]	390
vinyl	C=Cc1ccc(CN)[nH]1	C=CC1=CC=C(CN)[N]1 + [H]	370
acetamido	CC(=O)Nc1ccc(CN)[nH]1	CC(=O)NC1=CC=C(CN)[N]1 + [H]	351
tert-butyl	CC(C)(C)c1ccc(CN)[nH]1	CC(C)(C)C1=CC=C(CN)[N]1 + [H]	378
methylsulfonyl	CS(=O)(=O)c1ccc(CN)[nH]1	CS(=O)(=O)C1=CC=C(CN)[N]1 + [H]	404
H	NCc1ccc[nH]1	NCC1=CC=C[N]1 + [H]	391
trifluoromethyl	NCc1ccc(C(F)(F)F)[nH]1	NCC1=CC=C(C(F)(F)F)[N]1 + [H]	401
isopropyl	CC(C)c1ccc(CN)[nH]1	CC(C)C1=CC=C(CN)[N]1 + [H]	378
hydroxymethyl	NCc1ccc(CO)[nH]1	NCC1=CC=C(CO)[N]1 + [H]	377
acetyl	CC(=O)c1ccc(CN)[nH]1	CC(=O)C1=CC=C(CN)[N]1 + [H]	405
methoxycarbonyl	COC(=O)c1ccc(CN)[nH]1	COC(=O)C1=CC=C(CN)[N]1 + [H]	411
ethynyl	C#Cc1ccc(CN)[nH]1	C#CC1=CC=C(CN)[N]1 + [H]	384
bromo	NCc1ccc(Br)[nH]1	NCC1=CC=C(Br)[N]1 + [H]	373
methyl	Cc1ccc(CN)[nH]1	CC1=CC=C(CN)[N]1 + [H]	376
carboxy	NCc1ccc(C(=O)O)[nH]1	NCC1=CC=C(C(=O)O)[N]1 + [H]	413
formyl	NCc1ccc(C=O)[nH]1	NCC1=CC=C(C=O)[N]1 + [H]	407
chloro	NCc1ccc(Cl)[nH]1	NCC1=CC=C(Cl)[N]1 + [H]	370
mercapto	NCc1ccc(S)[nH]1	NCC1=CC=C(S)[N]1 + [H]	363
methoxy	COc1ccc(CN)[nH]1	COC1=CC=C(CN)[N]1 + [H]	335
benzyl	NCc1ccc(Cc2ccccc2)[nH]1	NCC1=CC=C(Cc2ccccc2)[N]1 + [H]	379
cyclopropyl	NCc1ccc(C2CC2)[nH]1	NCC1=CC=C(C2CC2)[N]1 + [H]	365
ethyl	CCc1ccc(CN)[nH]1	CCC1=CC=C(CN)[N]1 + [H]	376
cyano	N#Cc1ccc(CN)[nH]1	N#CC1=CC=C(CN)[N]1 + [H]	398
fluoro	NCc1ccc(F)[nH]1	NCC1=CC=C(F)[N]1 + [H]	354
phenyl	NCc1ccc(-c2ccccc2)[nH]1	NCC1=CC=C(c2ccccc2)[N]1 + [H]	366
aminomethyl	NCc1ccc(CN)[nH]1	NCC1=CC=C(CN)[N]1 + [H]	385
amino	NCc1ccc(N)[nH]1	NCC1=CC=C(N)[N]1 + [H]	326
acetoxy	CC(=O)Oc1ccc(CN)[nH]1	CC(=O)OC1=CC=C(CN)[N]1 + [H]	362

substituent	molecule	product	bond dissociation enthalpy (kJ/mol)
H	C=C(C)c1ccccn1	C=C(C)c1ccc[c]n1 + [H]	445
mercapto	C=C(C)c1ncccc1S	C=C(C)c1n[c]ccc1S + [H]	450
acetoxy	C=C(C)c1ncccc1OC(C)=O	C=C(C)c1n[c]ccc1OC(C)=O + [H]	451
fluoro	C=C(C)c1ncccc1F	C=C(C)c1n[c]ccc1F + [H]	451
formyl	C=C(C)c1ncccc1C=O	C=C(C)c1n[c]ccc1C=O + [H]	448
nitro	C=C(C)c1ncccc1[N+](=O)[O-]	C=C(C)c1n[c]ccc1[N+](=O)[O-] + [H]	451

## Deprotonation enthalpy

substituent	molecule	product	deprotonation enthalpy (kJ/mol)
methylthio	CSc1ccc(OC(C)=O)[nH]1	CSc1ccc(OC(C)=O)[n-]1	1433
amino	CC(=O)Oc1ccc(N)[nH]1	CC(=O)Oc1ccc(N)[n-]1	1441
acetoxy	CC(=O)Oc1ccc(OC(C)=O)[nH]1	CC(=O)Oc1ccc(OC(C)=O)[n-]1	1412
methyl	CC(=O)Oc1ccc(C)[nH]1	CC(=O)Oc1ccc(C)[n-]1	1448
chloro	CC(=O)Oc1ccc(Cl)[nH]1	CC(=O)Oc1ccc(Cl)[n-]1	1405
methoxycarbonyl	COC(=O)c1ccc(OC(C)=O)[nH]1	COC(=O)c1ccc(OC(C)=O)[n-]1	1412
acetyl	CC(=O)Oc1ccc(C(C)=O)[nH]1	CC(=O)Oc1ccc(C(C)=O)[n-]1	1403
acetamido	CC(=O)Nc1ccc(OC(C)=O)[nH]1	CC(=O)Nc1ccc(OC(C)=O)[n-]1	1419
H	CC(=O)Oc1ccc[nH]1	CC(=O)Oc1ccc[n-]1	1447
hydroxy	CC(=O)Oc1ccc(O)[nH]1	CC(=O)Oc1ccc(O)[n-]1	1440
cyano	CC(=O)Oc1ccc(C#N)[nH]1	CC(=O)Oc1ccc(C#N)[n-]1	1374
trifluoromethyl	CC(=O)Oc1ccc(C(F)(F)F)[nH]1	CC(=O)Oc1ccc(C(F)(F)F)[n-]1	1389
vinyl	C=Cc1ccc(OC(C)=O)[nH]1	C=Cc1ccc(OC(C)=O)[n-]1	1430
benzyl	CC(=O)Oc1ccc(Cc2ccccc2)[nH]1	CC(=O)Oc1ccc(Cc2ccccc2)[n-]1	1433
phenyl	CC(=O)Oc1ccc(-c2ccccc2)[nH]1	CC(=O)Oc1ccc(-c2ccccc2)[n-]1	1413
carbamoyl	CC(=O)Oc1ccc(C(N)=O)[nH]1	CC(=O)Oc1ccc(C(N)=O)[n-]1	1411
methylsulfonyl	CC(=O)Oc1ccc(S(C)(=O)=O)[nH]1	CC(=O)Oc1ccc(S(C)(=O)=O)[n-]1	1370
isopropyl	CC(=O)Oc1ccc(C(C)C)[nH]1	CC(=O)Oc1ccc(C(C)C)[n-]1	1440
hydroxymethyl	CC(=O)Oc1ccc(CO)[nH]1	CC(=O)Oc1ccc(CO)[n-]1	1421
ethynyl	C#Cc1ccc(OC(C)=O)[nH]1	C#Cc1ccc(OC(C)=O)[n-]1	1416
cyclopropyl	CC(=O)Oc1ccc(C2CC2)[nH]1	CC(=O)Oc1ccc(C2CC2)[n-]1	1444
dimethylamino	CC(=O)Oc1ccc(N(C)C)[nH]1	CC(=O)Oc1ccc(N(C)C)[n-]1	1436
nitro	CC(=O)Oc1ccc([N+](=O)[O-])[nH]1	CC(=O)Oc1ccc([N+](=O)[O-])[n-]1	1365
bromo	CC(=O)Oc1ccc(Br)[nH]1	CC(=O)Oc1ccc(Br)[n-]1	1402
aminomethyl	CC(=O)Oc1ccc(CN)[nH]1	CC(=O)Oc1ccc(CN)[n-]1	1433
fluoro	CC(=O)Oc1ccc(F)[nH]1	CC(=O)Oc1ccc(F)[n-]1	1405
formyl	CC(=O)Oc1ccc(C=O)[nH]1	CC(=O)Oc1ccc(C=O)[n-]1	1412
tert-butyl	CC(=O)Oc1ccc(C(C)(C)C)[nH]1	CC(=O)Oc1ccc(C(C)(C)C)[n-]1	1438
carboxy	CC(=O)Oc1ccc(C(=O)O)[nH]1	CC(=O)Oc1ccc(C(=O)O)[n-]1	1423
mercapto	CC(=O)Oc1ccc(S)[nH]1	CC(=O)Oc1ccc(S)[n-]1	1419
ethyl	CCc1ccc(OC(C)=O)[nH]1	CCc1ccc(OC(C)=O)[n-]1	1444
methoxy	COc1ccc(OC(C)=O)[nH]1	COc1ccc(OC(C)=O)[n-]1	1435